# Proton affinities, computed (gas phase, 298.15 K, machine-learned potential, ±2 kJ/mol)

## CS(=O)(=O)NC[N+](=O)[O-]

{"ion_formed": "CS(=O)(=[OH+])NC[N+](=O)[O-]", "atom": "O", "proton_affinity_kj_per_mol": 787}

## C=CCC(N)C#N

{"ion_formed": "C=CCC([NH3+])C#N", "atom": "N", "proton_affinity_kj_per_mol": 858}
{"ion_formed": "C=CCC(N)C#[NH+]", "atom": "N", "proton_affinity_kj_per_mol": 800}

## NC(=O)c1cccc(F)c1

{"ion_formed": "NC(=[OH+])c1cccc(F)c1", "atom": "O", "proton_affinity_kj_per_mol": 874}